Distorted molecules: computed positions (Å) and forces (eV/Å, ±0.009); atoms in the order of the SMILES, hydrogens last

## O=C(O)[C@H]1C=CCOO1

Energy above the relaxed shape: 0.796 eV

atom x y z Fx Fy Fz
O1 -0.171 -2.605 -1.147 -0.401 0.241 0.493
C2 -0.246 -1.987 -0.109 2.938 1.136 -2.579
O3 -0.936 -2.325 0.902 -1.061 1.169 4.022
C4 0.715 -0.725 0.069 0.183 -1.672 2.526
C5 0.644 0.186 -1.040 -0.471 2.602 -3.140
C6 0.108 1.448 -0.963 0.416 -4.842 3.642
C7 -0.514 1.824 0.341 0.180 -0.736 1.646
O8 -0.786 0.607 1.202 0.255 1.805 -1.252
O9 0.478 -0.064 1.357 0.104 -0.621 -1.057
H10 -0.765 -1.625 1.653 -0.450 -1.730 -1.945
H11 1.759 -1.112 0.249 -0.976 0.171 -0.450
H12 0.983 -0.153 -2.061 -0.170 0.187 1.466
H13 0.159 2.091 -1.720 -0.002 2.430 -2.926
H14 0.168 2.496 0.916 -0.754 -0.383 -0.251
H15 -1.531 2.214 0.281 0.211 0.244 -0.197

## C=C(C)CC(=O)/N=C\CCO

Energy above the relaxed shape: 0.671 eV

atom x y z Fx Fy Fz
C1 1.953 -1.836 -0.285 -2.421 3.870 -10.071
C2 1.844 -0.504 -0.726 0.509 -2.529 1.966
C3 1.521 -0.025 -2.109 0.018 -0.401 0.132
C4 2.045 0.569 0.318 -0.015 0.221 -0.020
C5 0.685 1.094 0.715 0.020 0.035 0.015
O6 0.128 2.002 0.125 -0.014 -0.014 -0.014
N7 0.128 0.476 1.835 -0.002 -0.016 -0.014
C8 -0.933 -0.220 1.740 0.009 0.018 0.026
C9 -1.700 -0.509 0.490 0.012 -0.007 -0.040
C10 -2.972 0.341 0.438 -0.015 0.005 0.013
O11 -2.728 1.718 0.604 -0.008 0.000 0.007
H12 1.761 -2.567 -1.148 0.405 0.673 1.781
H13 2.165 -2.114 0.599 1.499 -1.841 6.174
H14 2.363 0.535 -2.520 0.015 -0.023 0.035
H15 1.299 -0.856 -2.774 -0.006 -0.022 -0.043
H16 0.671 0.659 -2.095 0.004 -0.024 0.046
H17 2.548 0.164 1.193 -0.014 0.023 -0.025
H18 2.619 1.399 -0.092 0.001 0.033 0.024
H19 -1.344 -0.607 2.670 0.001 -0.003 0.001
H20 -1.986 -1.562 0.475 0.005 0.000 -0.005
H21 -1.086 -0.313 -0.389 -0.017 -0.004 0.020
H22 -3.648 0.038 1.238 -0.005 0.001 -0.009
H23 -3.477 0.145 -0.513 0.009 0.003 0.001
H24 -1.825 1.929 0.330 0.013 0.004 -0.002

## C=CC[C@](O)(C#N)COC

Energy above the relaxed shape: 0.330 eV

atom x y z Fx Fy Fz
C1 -0.034 -2.777 1.337 0.362 -0.296 -0.290
C2 0.854 -1.928 0.829 -0.347 -0.134 0.281
C3 1.045 -0.543 1.341 -0.795 0.103 -0.400
C4 0.837 0.498 0.212 1.187 1.777 2.064
O5 1.804 0.303 -0.787 -0.497 -0.573 0.320
C6 1.128 1.870 0.870 -0.665 -1.492 -0.855
N7 1.251 2.904 1.361 0.202 0.571 0.327
C8 -0.581 0.533 -0.289 0.323 -1.337 -2.079
O9 -0.607 1.423 -1.392 2.404 -0.110 1.295
C10 -1.782 1.459 -2.037 -3.482 -0.674 -0.241
H11 -0.146 -3.789 0.969 0.017 0.099 -0.033
H12 -0.624 -2.489 2.175 -0.484 0.121 0.494
H13 1.464 -2.224 0.003 0.333 -0.105 -0.399
H14 2.029 -0.425 1.744 0.762 0.185 0.006
H15 0.366 -0.326 2.178 -0.016 -0.041 -0.361
H16 1.502 0.814 -1.535 -0.076 0.274 -0.482
H17 -0.778 -0.500 -0.687 -0.183 0.690 0.477
H18 -1.315 0.810 0.443 -0.239 0.124 0.602
H19 -2.618 1.766 -1.338 0.657 -0.082 -0.682
H20 -2.116 0.466 -2.449 0.496 0.589 0.239
H21 -1.724 2.161 -2.847 0.042 0.311 -0.284

## CN(C)[C@H]1CC[C@H](c2ccc(F)cc2)C1

Energy above the relaxed shape: 2.207 eV

atom x y z Fx Fy Fz
C1 2.916 -0.647 -1.767 2.772 0.756 1.011
N2 2.500 -1.378 -0.504 1.859 0.420 -3.125
C3 2.855 -2.800 -0.729 -3.073 1.123 2.164
C4 1.101 -1.164 -0.379 1.252 1.017 4.035
C5 0.614 -1.880 0.899 -1.833 3.577 -0.840
C6 -0.672 -1.017 1.154 -0.418 -3.391 3.101
C7 -0.297 0.391 1.055 1.676 -0.097 -2.673
C8 -1.379 1.264 0.683 -4.550 3.002 -1.150
C9 -2.217 1.131 -0.541 1.078 1.442 1.869
C10 -3.300 2.045 -0.790 3.744 -1.676 2.584
C11 -3.578 3.022 0.145 -2.147 -0.804 -2.493
F12 -4.696 3.755 -0.076 0.403 0.297 0.195
C13 -2.895 3.135 1.281 -0.429 3.434 3.753
C14 -1.832 2.340 1.567 2.554 -3.019 -0.040
C15 0.838 0.336 -0.055 -0.194 1.389 -1.253
H16 2.438 -0.974 -2.682 -0.762 -0.139 -0.131
H17 4.024 -0.901 -1.958 -1.491 0.517 0.430
H18 2.868 0.500 -1.671 -0.167 -1.898 -0.011
H19 3.831 -2.897 -0.974 3.119 -0.187 -0.304
H20 2.568 -3.329 0.177 0.551 -0.162 0.134
H21 2.302 -3.281 -1.487 -1.020 -0.344 -1.410
H22 0.575 -1.488 -1.208 -1.377 -0.670 -1.944
H23 0.437 -2.891 0.753 -0.297 -1.834 0.175
H24 1.219 -1.594 1.719 1.291 -0.459 0.621
H25 -1.367 -1.334 0.423 -1.098 0.082 -0.766
H26 -1.120 -1.259 2.196 0.488 0.301 -1.677
H27 0.160 0.742 1.929 0.543 0.403 1.414
H28 -1.938 0.420 -1.331 -0.246 0.219 0.502
H29 -3.719 1.877 -1.693 -1.995 0.139 -2.521
H30 -3.210 3.979 2.051 0.614 -1.935 -1.745
H31 -1.307 2.410 2.550 -0.496 0.189 -0.974
H32 1.725 0.900 0.340 -0.471 -0.980 -0.427
H33 0.557 0.896 -1.020 0.121 -0.713 1.495